Distorted molecules, calculated positions (Å), relaxed positions (Å), forces (eV/Å, ±0.009) and work on the way back, half of force times distance (eV). Atoms in the order of the SMILES, hydrogens last

C=C(/C=C/S(C)(=O)=O)c1ccccc1

Positions:
C1 0.637 2.570 -1.074
C2 0.265 1.328 -0.598
C3 -0.066 0.245 -1.523
C4 -0.364 -0.946 -1.207
S5 -0.790 -2.068 -2.354
C6 0.440 -3.336 -2.286
O7 -0.698 -1.508 -3.686
O8 -2.031 -2.753 -2.008
C9 0.124 1.181 0.889
C10 -1.094 0.787 1.443
C11 -1.212 0.744 2.821
C12 -0.173 0.965 3.661
C13 0.999 1.369 3.036
C14 1.130 1.477 1.738
H15 0.895 3.380 -0.434
H16 0.803 2.725 -2.193
H17 -0.020 0.553 -2.546
H18 -0.474 -1.291 -0.133
H19 0.563 -3.729 -1.198
H20 1.407 -2.792 -2.464
H21 0.248 -4.110 -2.909
H22 -1.932 0.577 0.706
H23 -2.207 0.385 3.202
H24 -0.218 0.948 4.646
H25 1.904 1.643 3.741
H26 2.171 1.802 1.297

Relaxed positions:
C1 0.658 2.566 -1.130
C2 0.221 1.402 -0.620
C3 -0.095 0.307 -1.536
C4 -0.405 -0.942 -1.175
S5 -0.811 -2.127 -2.397
C6 0.503 -3.302 -2.277
O7 -0.729 -1.505 -3.687
O8 -2.017 -2.783 -1.985
C9 0.087 1.215 0.845
C10 -1.118 0.785 1.408
C11 -1.245 0.657 2.786
C12 -0.169 0.947 3.617
C13 1.035 1.371 3.066
C14 1.161 1.503 1.689
H15 0.900 3.402 -0.490
H16 0.768 2.696 -2.198
H17 -0.060 0.531 -2.596
H18 -0.479 -1.283 -0.151
H19 0.521 -3.712 -1.271
H20 1.441 -2.814 -2.526
H21 0.273 -4.082 -2.998
H22 -1.961 0.569 0.766
H23 -2.186 0.335 3.209
H24 -0.268 0.844 4.689
H25 1.877 1.593 3.707
H26 2.099 1.825 1.256

Forces:
C1 0.057 -2.079 -1.889
C2 0.243 2.007 0.385
C3 1.396 4.793 -0.675
C4 -0.918 -3.318 4.255
S5 -2.125 -3.676 -3.209
C6 2.630 2.829 4.553
O7 0.123 0.293 0.899
O8 0.933 1.182 0.288
C9 -1.836 -0.688 -1.939
C10 -0.462 0.127 -1.743
C11 -3.486 -1.751 0.056
C12 1.215 0.897 -4.084
C13 2.371 0.528 6.040
C14 4.609 1.422 -3.606
H15 0.000 0.371 0.458
H16 -0.403 -0.225 1.674
H17 -0.033 -0.136 -0.637
H18 0.233 0.391 -1.424
H19 -0.575 0.615 -1.774
H20 -0.753 -0.810 -0.320
H21 -0.736 -1.997 -2.100
H22 0.893 0.188 1.433
H23 1.089 0.583 -0.163
H24 -0.451 -0.303 4.249
H25 -1.817 -0.616 -1.579
H26 -2.195 -0.629 0.853

Work:
C1 0.058
C2 0.065
C3 0.133
C4 0.080
S5 0.200
C6 0.151
O7 -0.002
O8 -0.008
C9 0.065
C10 0.036
C11 0.133
C12 0.084
C13 0.134
C14 0.178
H15 -0.009
H16 0.006
H17 0.018
H18 0.014
H19 0.082
H20 0.006
H21 0.056
H22 0.029
H23 -0.004
H24 0.118
H25 0.067
H26 0.054

Sum of the work: 1.745 eV. Energy above the relaxed shape: 1.738 eV

CC(=O)/C=C\N(C)CO

Positions:
C1 2.447 0.134 -2.179
C2 1.213 -0.099 -1.338
O3 0.308 -0.801 -1.788
C4 1.260 0.481 -0.011
C5 0.360 0.453 1.021
N6 -0.956 0.184 1.075
C7 -1.567 -0.137 2.351
C8 -1.805 0.024 -0.092
O9 -1.920 -1.319 -0.518
H10 2.744 1.182 -2.154
H11 2.255 -0.180 -3.201
H12 3.274 -0.452 -1.775
H13 2.220 0.899 0.261
H14 0.760 0.730 1.990
H15 -1.749 -1.209 2.432
H16 -2.518 0.385 2.447
H17 -0.909 0.171 3.160
H18 -2.784 0.416 0.179
H19 -1.376 0.624 -0.891
H20 -1.194 -1.498 -1.007

Relaxed positions:
C1 2.447 0.134 -2.179
C2 1.213 -0.099 -1.338
O3 0.308 -0.801 -1.788
C4 1.260 0.481 -0.011
C5 0.360 0.453 1.021
N6 -0.956 0.184 1.075
C7 -1.567 -0.137 2.351
C8 -1.805 0.024 -0.092
O9 -1.983 -1.303 -0.475
H10 2.744 1.182 -2.154
H11 2.255 -0.180 -3.201
H12 3.274 -0.452 -1.775
H13 2.220 0.899 0.261
H14 0.760 0.730 1.990
H15 -1.749 -1.209 2.432
H16 -2.518 0.385 2.447
H17 -0.909 0.171 3.160
H18 -2.784 0.416 0.179
H19 -1.376 0.624 -0.891
H20 -1.194 -1.498 -1.007

Forces:
C1 0.031 0.004 0.003
C2 -0.054 -0.074 -0.110
O3 0.184 0.114 -0.014
C4 -0.006 0.017 0.071
C5 0.087 0.001 -0.042
N6 -0.179 -0.014 -0.057
C7 -0.002 -0.021 0.008
C8 0.627 -0.617 -0.433
O9 -4.389 1.430 3.111
H10 0.006 0.002 -0.008
H11 -0.005 -0.002 0.013
H12 -0.011 0.015 -0.005
H13 -0.013 -0.008 0.005
H14 -0.005 0.009 0.005
H15 0.001 0.007 0.001
H16 0.003 0.004 0.007
H17 -0.008 -0.002 0.001
H18 -0.066 -0.294 -0.069
H19 -0.024 0.103 0.035
H20 3.823 -0.675 -2.520

Work:
C1 0.000
C2 0.000
O3 0.000
C4 0.000
C5 0.000
N6 0.000
C7 0.000
C8 0.000
O9 0.217
H10 0.000
H11 0.000
H12 0.000
H13 0.000
H14 0.000
H15 0.000
H16 0.000
H17 0.000
H18 0.000
H19 0.000
H20 0.000

Sum of the work: 0.217 eV. Energy above the relaxed shape: 0.197 eV

O/C=C\C[SiH3]

Positions:
O1 0.072 2.205 0.254
C2 -1.077 1.436 -0.254
C3 -1.191 0.244 -0.102
C4 0.060 -0.507 -0.808
Si5 0.891 -1.352 0.671
H6 0.765 1.849 -0.220
H7 -1.943 2.114 0.344
H8 -2.009 -0.235 -0.468
H9 0.932 0.175 -1.235
H10 0.025 -1.266 -1.515
H11 0.062 -2.228 1.556
H12 2.111 -2.142 0.259
H13 1.503 -0.193 1.560

Relaxed positions:
O1 -0.024 2.349 0.093
C2 -1.097 1.510 0.040
C3 -1.081 0.235 -0.352
C4 0.145 -0.516 -0.785
Si5 0.977 -1.344 0.682
H6 0.769 1.861 -0.143
H7 -2.001 2.010 0.349
H8 -2.021 -0.296 -0.321
H9 0.865 0.139 -1.285
H10 -0.119 -1.276 -1.521
H11 0.021 -2.249 1.349
H12 2.161 -2.119 0.256
H13 1.405 -0.304 1.639

Forces:
O1 -3.294 -0.156 -1.134
C2 -1.305 14.755 6.807
C3 3.237 -10.685 -4.465
C4 2.776 1.600 3.254
Si5 1.799 0.940 0.969
H6 2.965 -0.950 -1.228
H7 1.487 -1.481 -2.601
H8 -2.898 -1.218 0.116
H9 -1.955 -0.942 0.948
H10 -1.506 -1.175 -1.553
H11 -0.065 0.287 -0.439
H12 -0.510 0.117 0.029
H13 -0.732 -1.094 -0.703

Work:
O1 0.238
C2 1.560
C3 0.784
C4 0.148
Si5 0.086
H6 -0.047
H7 0.027
H8 0.063
H9 0.059
H10 0.119
H11 0.044
H12 -0.011
H13 0.069

Sum of the work: 3.139 eV. Energy above the relaxed shape: 3.896 eV

N#CC(=O)/C=C\[C@@H](O)c1ccc(N)cc1

Positions:
N1 4.614 -0.643 3.404
C2 3.784 -0.169 2.803
C3 2.725 0.361 1.856
O4 1.739 0.971 2.287
C5 2.854 -0.009 0.393
C6 2.211 0.448 -0.818
C7 1.104 1.294 -0.628
O8 1.033 2.062 -1.756
C9 -0.370 0.484 -0.565
C10 -1.049 0.447 0.687
C11 -2.199 -0.278 0.713
C12 -2.598 -1.073 -0.343
N13 -3.882 -1.747 -0.337
C14 -1.961 -0.850 -1.608
C15 -0.826 -0.142 -1.581
H16 3.779 -0.605 0.150
H17 2.494 0.052 -1.643
H18 0.937 2.058 0.384
H19 0.121 2.582 -1.824
H20 -0.734 1.054 1.611
H21 -2.717 -0.425 1.621
H22 -4.063 -2.010 0.576
H23 -3.859 -2.528 -0.987
H24 -2.175 -1.534 -2.456
H25 -0.287 -0.053 -2.520

Relaxed positions:
N1 4.569 -0.522 3.420
C2 3.730 -0.147 2.719
C3 2.658 0.324 1.810
O4 1.723 0.940 2.275
C5 2.863 -0.033 0.404
C6 2.123 0.432 -0.613
C7 0.946 1.356 -0.557
O8 1.026 2.120 -1.756
C9 -0.328 0.545 -0.480
C10 -1.065 0.474 0.699
C11 -2.221 -0.290 0.769
C12 -2.667 -1.005 -0.343
N13 -3.861 -1.723 -0.295
C14 -1.931 -0.932 -1.530
C15 -0.776 -0.170 -1.593
H16 3.688 -0.702 0.203
H17 2.374 0.109 -1.618
H18 1.010 2.000 0.321
H19 0.208 2.616 -1.837
H20 -0.725 1.016 1.571
H21 -2.789 -0.328 1.690
H22 -4.135 -2.019 0.627
H23 -3.926 -2.475 -0.960
H24 -2.274 -1.471 -2.404
H25 -0.222 -0.114 -2.521

Forces:
N1 2.606 -1.450 2.088
C2 -3.341 1.912 -3.237
C3 -2.043 0.426 -0.729
O4 1.831 -0.878 -0.082
C5 1.692 -0.020 -2.620
C6 0.897 0.029 11.336
C7 -6.442 2.610 2.038
O8 -2.535 3.193 -2.377
C9 4.354 3.725 6.750
C10 1.294 1.553 0.090
C11 -0.234 -1.173 0.710
C12 -1.796 0.692 -3.148
N13 2.323 1.025 -1.692
C14 -2.202 -3.372 1.467
C15 0.476 -1.150 -5.843
H16 -1.074 0.315 0.633
H17 1.681 -2.133 -5.510
H18 1.452 -2.518 -2.426
H19 2.991 -1.828 0.465
H20 -0.268 -1.131 -1.709
H21 -0.630 0.233 0.985
H22 -0.803 -1.030 1.892
H23 -0.200 0.106 0.435
H24 -0.193 0.922 0.509
H25 0.165 -0.057 -0.026

Work:
N1 -0.130
C2 0.247
C3 0.077
O4 -0.001
C5 -0.007
C6 1.122
C7 0.662
O8 0.101
C9 0.492
C10 0.011
C11 0.029
C12 0.085
N13 0.001
C14 0.162
C15 0.063
H16 0.050
H17 -0.231
H18 0.202
H19 0.096
H20 0.054
H21 0.068
H22 0.082
H23 0.015
H24 0.052
H25 0.007

Sum of the work: 3.315 eV. Energy above the relaxed shape: 3.412 eV

O=C(O)C1=C[C@@H]1c1ccco1

Positions:
O1 0.244 -2.804 -1.337
C2 0.944 -1.891 -1.686
O3 2.146 -2.051 -2.271
C4 0.603 -0.478 -1.537
C5 0.941 0.770 -1.629
C6 -0.416 0.490 -1.022
C7 -0.635 0.660 0.422
C8 -1.720 1.031 1.150
C9 -1.307 1.013 2.522
C10 -0.008 0.634 2.518
O11 0.423 0.414 1.244
H12 2.289 -3.004 -2.334
H13 1.670 1.523 -1.864
H14 -1.305 0.683 -1.613
H15 -2.883 1.330 0.678
H16 -1.898 1.249 3.389
H17 0.720 0.478 3.291

Relaxed positions:
O1 0.244 -2.804 -1.337
C2 0.944 -1.891 -1.686
O3 2.146 -2.051 -2.271
C4 0.603 -0.478 -1.537
C5 0.941 0.770 -1.629
C6 -0.416 0.490 -1.022
C7 -0.635 0.660 0.422
C8 -1.720 1.031 1.150
C9 -1.307 1.013 2.522
C10 -0.008 0.634 2.518
O11 0.423 0.414 1.244
H12 2.289 -3.004 -2.334
H13 1.670 1.523 -1.864
H14 -1.305 0.683 -1.613
H15 -2.689 1.279 0.757
H16 -1.898 1.249 3.389
H17 0.720 0.478 3.291

Forces:
O1 0.016 0.029 -0.005
C2 -0.017 -0.014 0.007
O3 -0.003 0.015 -0.003
C4 0.002 -0.032 -0.004
C5 0.009 0.019 0.002
C6 0.013 -0.004 -0.029
C7 -0.144 0.025 -0.164
C8 -3.585 0.928 -1.429
C9 -0.192 0.060 0.080
C10 -0.007 0.003 -0.029
O11 -0.039 0.013 -0.002
H12 0.000 -0.012 0.005
H13 -0.007 -0.007 0.002
H14 0.000 0.003 0.014
H15 3.939 -1.016 1.573
H16 0.018 -0.010 -0.024
H17 -0.006 0.001 0.005

Work:
O1 0.000
C2 0.000
O3 0.000
C4 0.000
C5 0.000
C6 0.000
C7 0.000
C8 0.000
C9 0.000
C10 0.000
O11 0.000
H12 0.000
H13 0.000
H14 0.000
H15 0.470
H16 0.000
H17 0.000

Sum of the work: 0.470 eV. Energy above the relaxed shape: 0.573 eV